## Computed bond lengths and angles (isolated molecules, atoms numbered as in the SMILES, hydrogens last)

### CCOc1nccnc1[Si](C)(C)C

bond	length (Å)
C1-C2	1.507
C2-O3	1.434
O3-C4	1.345
C4:N5	1.316
N5:C6	1.344
C6:C7	1.378
C7:N8	1.344
N8:C9	1.334
C9-Si10	1.893
Si10-C11	1.867
Si10-C12	1.867
Si10-C13	1.860
C9:C4	1.418
C1-H14	1.088
C1-H15	1.089
C1-H16	1.088
C2-H17	1.089
C2-H18	1.089
C6-H19	1.082
C7-H20	1.081
C11-H21	1.090
C11-H22	1.091
C11-H23	1.091
C12-H24	1.092
C12-H25	1.090
C12-H26	1.091
C13-H27	1.091
C13-H28	1.090
C13-H29	1.090

angle	value (degrees)
C1-C2-O3	106.7
C2-O3-C4	116.9
O3-C4-N5	119.8
O3-C4-C9	115.9
N5-C4-C9	124.2
C4-N5-C6	115.5
N5-C6-C7	122.1
C6-C7-N8	121.7
C7-N8-C9	117.8
N8-C9-Si10	118.4
N8-C9-C4	118.6
Si10-C9-C4	123.0
C9-Si10-C11	108.9
C9-Si10-C12	109.0

### CCOc1ncco1

bond	length (Å)
C1-C2	1.505
C2-O3	1.441
O3-C4	1.318
C4:N5	1.291
N5:C6	1.398
C6:C7	1.345
C7:O8	1.380
O8:C4	1.341
C1-H9	1.088
C1-H10	1.089
C1-H11	1.088
C2-H12	1.089
C2-H13	1.089
C6-H14	1.074
C7-H15	1.072

angle	value (degrees)
C1-C2-O3	107.0
C2-O3-C4	113.9
O3-C4-N5	129.3
O3-C4-O8	114.4
N5-C4-O8	116.3
C4-N5-C6	102.9
N5-C6-C7	109.6
C6-C7-O8	107.8
C7-O8-C4	103.4

### CCOc1ncn(CCOB(O)O)c1OC

bond	length (Å)
C1-C2	1.507
C2-O3	1.429
O3-C4	1.354
C4:N5	1.363
N5:C6	1.319
C6:N7	1.355
N7-C8	1.444
C8-C9	1.518
C9-O10	1.419
O10-B11	1.361
B11-O12	1.364
B11-O13	1.367
N7:C14	1.377
C14-O15	1.354
O15-C16	1.428
C14:C4	1.371
C1-H17	1.089
C1-H18	1.088
C1-H19	1.089
C2-H20	1.092
C2-H21	1.090
C6-H22	1.076
C8-H23	1.088
C8-H24	1.090
C9-H25	1.090
C9-H26	1.088
O12-H27	0.958
O13-H28	0.958
C16-H29	1.085
C16-H30	1.091
C16-H31	1.088

angle	value (degrees)
C1-C2-O3	107.1
C2-O3-C4	114.6
O3-C4-N5	124.1
O3-C4-C14	125.3
N5-C4-C14	110.6
C4-N5-C6	105.1
N5-C6-N7	112.2
C6-N7-C8	127.5
C6-N7-C14	106.5
C8-N7-C14	125.8
N7-C8-C9	112.0
C8-C9-O10	111.5
C9-O10-B11	120.2
O10-B11-O12	120.0

### CCOc1ncnc(N(C)O)n1

bond	length (Å)
C1-C2	1.507
C2-O3	1.440
O3-C4	1.324
C4:N5	1.331
N5:C6	1.339
C6:N7	1.317
N7:C8	1.353
C8-N9	1.339
N9-C10	1.437
N9-O11	1.394
C8:N12	1.341
N12:C4	1.328
C1-H13	1.089
C1-H14	1.088
C1-H15	1.088
C2-H16	1.088
C2-H17	1.088
C6-H18	1.083
C10-H19	1.087
C10-H20	1.084
C10-H21	1.090
O11-H22	0.977

angle	value (degrees)
C1-C2-O3	106.5
C2-O3-C4	117.1
O3-C4-N5	119.5
O3-C4-N12	114.2
N5-C4-N12	126.3
C4-N5-C6	113.4
N5-C6-N7	127.6
C6-N7-C8	112.9
N7-C8-N9	118.4
N7-C8-N12	125.8
N9-C8-N12	115.7
C8-N9-C10	125.9
C8-N9-O11	116.6
C10-N9-O11	112.5

### CCOc1ncnc(NC(C)(C)C)c1C(C)C

bond	length (Å)
C1-C2	1.508
C2-O3	1.434
O3-C4	1.346
C4:N5	1.332
N5:C6	1.328
C6:N7	1.321
N7:C8	1.348
C8-N9	1.362
N9-C10	1.470
C10-C11	1.525
C10-C12	1.527
C10-C13	1.528
C8:C14	1.412
C14-C15	1.514
C15-C16	1.531
C15-C17	1.530
C14:C4	1.395
C1-H18	1.088
C1-H19	1.089
C1-H20	1.088
C2-H21	1.089
C2-H22	1.089
C6-H23	1.083
N9-H24	1.002
C11-H25	1.092
C11-H26	1.088
C11-H27	1.091
C12-H28	1.086
C12-H29	1.091
C12-H30	1.090
C13-H31	1.091
C13-H32	1.090
C13-H33	1.086
C15-H34	1.091
C16-H35	1.090
C16-H36	1.090
C16-H37	1.087
C17-H38	1.088
C17-H39	1.090
C17-H40	1.090

angle	value (degrees)
C1-C2-O3	106.5
C2-O3-C4	117.1
O3-C4-N5	117.8
O3-C4-C14	117.5
N5-C4-C14	124.7
C4-N5-C6	114.9
N5-C6-N7	127.7
C6-N7-C8	116.5
N7-C8-N9	116.9
N7-C8-C14	122.0
N9-C8-C14	121.1
C8-N9-C10	127.5
N9-C10-C11	105.2
N9-C10-C12	110.8

### CCOc1ncnc(NO)c1C(C)C

bond	length (Å)
C1-C2	1.507
C2-O3	1.437
O3-C4	1.340
C4:N5	1.335
N5:C6	1.325
C6:N7	1.326
N7:C8	1.339
C8-N9	1.389
N9-O10	1.413
C8:C11	1.398
C11-C12	1.511
C12-C13	1.530
C12-C14	1.529
C11:C4	1.396
C1-H15	1.088
C1-H16	1.089
C1-H17	1.088
C2-H18	1.088
C2-H19	1.089
C6-H20	1.082
N9-H21	1.009
O10-H22	0.976
C12-H23	1.092
C13-H24	1.088
C13-H25	1.089
C13-H26	1.090
C14-H27	1.090
C14-H28	1.090
C14-H29	1.088

angle	value (degrees)
C1-C2-O3	106.4
C2-O3-C4	117.4
O3-C4-N5	118.2
O3-C4-C11	117.5
N5-C4-C11	124.3
C4-N5-C6	115.7
N5-C6-N7	126.8
C6-N7-C8	116.1
N7-C8-N9	114.9
N7-C8-C11	123.6
N9-C8-C11	121.4
C8-N9-O10	113.8
C8-C11-C12	122.5
C8-C11-C4	113.5